## Enthalpies of isomers of C14H11NO2 (computed, gas phase, 298.15 K, machine-learned potential, ±3 kJ/mol)

isomer                       enthalpy above the lowest of these (kJ/mol)
c1ccc(OCc2cccc3conc23)cc1    229.3
c1ccc(OCc2ccc3occc3c2)nc1    87.5
O=Cc1cccc(NC(=O)c2ccccc2)c1  0.0